Tautomeric equilibria, computed (isolated molecules, 298.15 K, from a machine-learned potential, ±3 kJ/mol)

tautomer A: tautomer B, ΔH (A to B) (kJ/mol), ΔG (A to B) (kJ/mol)
CC(=O)ON=CC=CCc1ccccc1: C=C(O)ON=CC=CCc1ccccc1, 95, 96
O=COCc1nnnc(NO)c1SCS: O=COCc1nn[nH]c(=NO)c1SCS, -9, -10
O=COCc1nnnc(NO)c1SCS: O=COCC1=NNNC(N=O)=C1SCS, 136, 137
O=COCc1nnnc(NO)c1SCS: O=COCC1=C(SCS)C(N=O)=NNN1, 152, 152
O=COCc1nnnc(NO)c1SCS: O=COCc1[nH]nnc(=NO)c1SCS, 0, 2
CN(CC#N)C(=O)CCc1ccccc1: CN(CC#N)C(O)=CCc1ccccc1, 87, 90
CC(=O)NC1CCC(C(F)(F)F)CC1C(F)(F)F: C=C(O)NC1CCC(C(F)(F)F)CC1C(F)(F)F, 107, 109
CC(=O)NC1CCC(C(F)(F)F)CC1C(F)(F)F: CC(O)=NC1CCC(C(F)(F)F)CC1C(F)(F)F, 48, 49